Calculated positions (Å) and forces (eV/Å, ±0.009), a distorted molecule. Atoms in the order of the SMILES, hydrogens last

## C=C/C=C(\B(O)O)C(=O)C(=O)O

Energy above the relaxed shape: 1.52 eV

C1: at (2.98, 1.28, 0.25); force (7.26, 4.12, 0.67)
C2: at (2.20, 0.34, 0.13); force (-5.24, -7.63, -1.37)
C3: at (0.80, 0.55, 0.12); force (-3.23, 0.38, 0.20)
C4: at (-0.27, -0.34, -0.03); force (1.56, 0.63, 0.32)
B5: at (-0.12, -1.88, -0.27); force (0.57, -2.25, -0.53)
O6: at (-1.12, -2.85, -0.17); force (-1.29, 3.02, 0.79)
O7: at (1.11, -2.39, -0.66); force (-0.65, 10.09, 1.40)
C8: at (-1.64, 0.15, 0.11); force (2.54, 2.17, -1.14)
O9: at (-2.58, -0.57, 0.22); force (-2.68, -2.56, 0.76)
C10: at (-2.03, 1.65, -0.07); force (-0.61, -0.80, 0.92)
O11: at (-1.27, 2.50, -0.38); force (-0.12, 1.02, -0.38)
O12: at (-3.35, 1.79, 0.21); force (1.58, 1.85, -0.67)
H13: at (2.71, 2.27, 0.40); force (-0.74, 1.79, 0.22)
H14: at (4.06, 1.09, 0.23); force (-0.57, 0.26, 0.03)
H15: at (2.46, -0.72, -0.05); force (0.45, 0.75, 0.20)
H16: at (0.47, 1.59, 0.27); force (0.42, -0.52, -0.04)
H17: at (-1.93, -2.27, 0.09); force (1.36, -1.63, -0.58)
H18: at (1.16, -3.23, -0.76); force (0.27, -9.23, -1.11)
H19: at (-3.61, 0.92, 0.46); force (-0.87, -1.47, 0.30)